Computed vibrations (gas phase, harmonic)

**C=CCCN(C)C(=O)CC, C8H15NO**

Vibrational wavenumbers, cm⁻¹: 18, 52, 77, 93, 111, 131, 177, 222, 232, 268, 347, 391, 406, 432, 516, 584, 598, 659, 758, 828, 844, 901, 939, 978, 994, 1018, 1028, 1050, 1094, 1103, 1128, 1153, 1181, 1240, 1260, 1300, 1317, 1326, 1350, 1381, 1401, 1421, 1454, 1456, 1470, 1479, 1493, 1498, 1499, 1506, 1511, 1541, 1693, 1711, 3026, 3036, 3037, 3050, 3056, 3077, 3091, 3104, 3114, 3131, 3132, 3143, 3144, 3177, 3234
Zero-point energy: 138.9 kcal/mol
Entropy at 298.15 K (vibrations below 60 cm^-1 counted as 60): 456.0 J/(mol K)
Rotational constants (GHz): 2.030, 0.768, 0.759

**CC(C)(C)c1c(NCc2ccoc2)ccc2ccccc12, C19H21NO**

Vibrational wavenumbers, cm⁻¹: 14, 28, 45, 52, 90, 105, 128, 158, 180, 196, 201, 226, 256, 286, 303, 330, 338, 365, 391, 415, 422, 441, 465, 475, 516, 528, 551, 563, 590, 613, 616, 654, 671, 687, 724, 747, 760, 792, 803, 806, 816, 823, 872, 872, 880, 889, 927, 942, 950, 960, 973, 981, 984, 1012, 1024, 1026, 1049, 1050, 1058, 1065, 1096, 1152, 1161, 1169, 1197, 1204, 1207, 1227, 1234, 1246, 1261, 1274, 1281, 1293, 1306, 1352, 1370, 1394, 1402, 1405, 1409, 1424, 1435, 1458, 1487, 1490, 1498, 1507, 1511, 1517, 1526, 1535, 1545, 1555, 1558, 1610, 1649, 1653, 1667, 2985, 3028, 3030, 3036, 3053, 3087, 3094, 3099, 3142, 3157, 3171, 3177, 3179, 3183, 3205, 3223, 3259, 3268, 3279, 3290, 3670
Zero-point energy: 223.8 kcal/mol
Entropy at 298.15 K (vibrations below 60 cm^-1 counted as 60): 579.7 J/(mol K)
Rotational constants (GHz): 0.669, 0.162, 0.139

**COC[C@H]1C=CCC[C@@H]1C(F)F, C9H14F2O**

Vibrational wavenumbers, cm⁻¹: 35, 75, 90, 112, 131, 177, 209, 236, 260, 292, 313, 349, 440, 447, 524, 549, 561, 690, 701, 764, 848, 901, 915, 970, 979, 993, 999, 1023, 1065, 1087, 1109, 1126, 1135, 1165, 1172, 1186, 1214, 1226, 1235, 1254, 1287, 1295, 1326, 1327, 1376, 1384, 1398, 1422, 1425, 1431, 1434, 1482, 1487, 1500, 1504, 1511, 1526, 1707, 2968, 2999, 3005, 3018, 3020, 3031, 3053, 3056, 3073, 3112, 3143, 3145, 3167, 3172
Zero-point energy: 139.2 kcal/mol
Entropy at 298.15 K (vibrations below 60 cm^-1 counted as 60): 454.5 J/(mol K)
Rotational constants (GHz): 1.026, 0.782, 0.506

**OB(O)NC(=S)NC1CC1, C4H9BN2O2S**

Vibrational wavenumbers, cm⁻¹: 56, 75, 96, 124, 149, 235, 295, 320, 365, 448, 505, 507, 546, 623, 637, 659, 706, 748, 754, 780, 843, 854, 940, 997, 1023, 1041, 1064, 1091, 1140, 1141, 1186, 1207, 1226, 1270, 1331, 1400, 1438, 1466, 1470, 1512, 1542, 1576, 3138, 3152, 3159, 3244, 3256, 3499, 3584, 3623, 3883
Zero-point energy: 94.2 kcal/mol
Entropy at 298.15 K (vibrations below 60 cm^-1 counted as 60): 423.5 J/(mol K)
Rotational constants (GHz): 1.604, 0.751, 0.527

**CC(=O)[C@H]1CO[C@H](C)C1, C7H12O2**

Vibrational wavenumbers, cm⁻¹: 34, 50, 122, 168, 210, 232, 276, 299, 376, 479, 555, 580, 639, 665, 794, 855, 907, 916, 960, 969, 986, 1044, 1078, 1106, 1123, 1156, 1167, 1204, 1232, 1260, 1296, 1308, 1360, 1366, 1392, 1399, 1406, 1432, 1472, 1484, 1486, 1493, 1506, 1520, 1775, 2984, 2987, 3040, 3046, 3064, 3077, 3108, 3118, 3126, 3132, 3135, 3163
Zero-point energy: 114.5 kcal/mol
Entropy at 298.15 K (vibrations below 60 cm^-1 counted as 60): 401.6 J/(mol K)
Rotational constants (GHz): 3.565, 1.031, 0.894

**CC(=O)[C@H]1CO[C@@H](C)C1, C7H12O2**

Vibrational wavenumbers, cm⁻¹: 28, 64, 116, 163, 235, 242, 287, 313, 371, 474, 563, 585, 603, 736, 759, 852, 912, 915, 956, 974, 998, 1017, 1079, 1109, 1126, 1161, 1170, 1198, 1235, 1265, 1271, 1302, 1357, 1378, 1391, 1398, 1401, 1430, 1474, 1487, 1493, 1496, 1507, 1521, 1778, 2969, 3000, 3042, 3046, 3066, 3072, 3103, 3113, 3126, 3128, 3134, 3163
Zero-point energy: 114.6 kcal/mol
Entropy at 298.15 K (vibrations below 60 cm^-1 counted as 60): 399.9 J/(mol K)
Rotational constants (GHz): 3.327, 1.070, 0.952